Reaction enthalpies from bond strengths (computed, isolated molecules, 298.15 K, bond dissociation enthalpies in kJ/mol, ±2 kJ/mol)

COCS(=O)(=O)NCC(C)C + F (hydrogen fluoride) → CC(C)CNS(=O)(=O)CF + CO (methanol); broken C-O in COCS(=O)(=O)NCC(C)C 360, F-H in F (hydrogen fluoride) 570; formed C-F in CC(C)CNS(=O)(=O)CF 456, O-H in CO (methanol) 438; ΔH 930 - 894 = 36 kJ/mol